**Acidities, calculated (isolated molecules, 298.15 K, ±2 kJ/mol)**

CC(=O)c1ccc2nc(S)[nH]c2c1:

ion formed                      atom  deprotonation enthalpy (kJ/mol)
CC(=O)c1ccc2nc([S-])[nH]c2c1    S     1340
CC(=O)c1ccc2nc(S)[n-]c2c1       N     1369
[CH2-]C(=O)c1ccc2nc(S)[nH]c2c1  C     1511

CC(=O)c1ccc2nc([N+](=O)[O-])[nH]c2c1:

ion formed                                 atom  deprotonation enthalpy (kJ/mol)
CC(=O)c1ccc2nc([N+](=O)[O-])[n-]c2c1       N     1329
[CH2-]C(=O)c1ccc2nc([N+](=O)[O-])[nH]c2c1  C     1471

CC(=O)c1ccc2nc[nH]c2c1:

ion formed                   atom  deprotonation enthalpy (kJ/mol)
CC(=O)c1ccc2nc[n-]c2c1       N     1391
[CH2-]C(=O)c1ccc2nc[nH]c2c1  C     1514

CC(=O)c1nc2ccc(C#N)cc2[nH]1:

ion formed                        atom  deprotonation enthalpy (kJ/mol)
CC(=O)c1nc2ccc(C#N)cc2[n-]1       N     1362
[CH2-]C(=O)c1nc2ccc(C#N)cc2[nH]1  C     1437

CC(=O)c1nc2ccc(C(N)=O)cc2[nH]1:

ion formed                           atom  deprotonation enthalpy (kJ/mol)
CC(=O)c1nc2ccc(C(N)=O)cc2[n-]1       N     1385
[CH2-]C(=O)c1nc2ccc(C(N)=O)cc2[nH]1  C     1456
CC(=O)c1nc2ccc(C([NH-])=O)cc2[nH]1   N     1460

CC(=O)c1nc2ccc(C)cc2[nH]1:

ion formed                      atom  deprotonation enthalpy (kJ/mol)
CC(=O)c1nc2ccc(C)cc2[n-]1       N     1416
[CH2-]C(=O)c1nc2ccc(C)cc2[nH]1  C     1479

CC(=O)c1nc2ccc(C3CC3)cc2[nH]1:

ion formed                          atom  deprotonation enthalpy (kJ/mol)
CC(=O)c1nc2ccc(C3CC3)cc2[n-]1       N     1415
[CH2-]C(=O)c1nc2ccc(C3CC3)cc2[nH]1  C     1479

CC(=O)c1nc2ccc(C=O)cc2[nH]1:

ion formed                        atom  deprotonation enthalpy (kJ/mol)
CC(=O)c1nc2ccc(C=O)cc2[n-]1       N     1372
[CH2-]C(=O)c1nc2ccc(C=O)cc2[nH]1  C     1446